## Calculated conformers of N#Cc1ccc([C@H](C=O)CBr)cc1 (isolated molecules, atoms numbered as in the SMILES, hydrogens last, machine-learned potential, ±0.4 kJ/mol)

| conformer | shape | energy above the lowest (kJ/mol) |
| --- | --- | --- |
| 1 | C5-C6-C7-C8 -126°; C6-C7-C8-O9 -118°; C6-C7-C10-Br11 -65° | 0.0 |
| 2 | C5-C6-C7-C8 55°; C6-C7-C8-O9 -98°; C6-C7-C10-Br11 -169° | 2.2 |
| 3 | C5-C6-C7-C8 39°; C6-C7-C8-O9 -148°; C6-C7-C10-Br11 59° | 6.6 |